Electron affinities of radicals (calculated, isolated molecules, 298.15 K, machine-learned potential, ±0.5 kcal/mol)

radical                     anion                     electron affinity (kcal/mol)
Cc1ccc2c(c1)[N]C(N(C)C)=N2  Cc1ccc2nc(N(C)C)[n-]c2c1  55.1
Cc1ccc2c(c1)[N]C(F)=N2      Cc1ccc2nc(F)[n-]c2c1      74.9